Binding of pairs of molecules (computed, gas phase, best geometry found, against the relaxed molecules far apart, from a machine-learned potential, ±0.4 kJ/mol):

{"pair": "c1ccc2ccccc2c1 with BrBr", "energy_gained_on_contact_kj_per_mol": 19.1}
{"pair": "C=O with OCCO", "energy_gained_on_contact_kj_per_mol": 23.8}
{"pair": "O=CC/C=C/Br with CO", "energy_gained_on_contact_kj_per_mol": 27.9}

20
c1ccc2ccccc2c1 and BrBr, energy gained on contact 19.1 kJ/mol
C 0.7863 0.7155 -2.4694
C 1.4656 -0.5073 -2.2724
C 1.4706 -1.1054 -1.0385
C 0.7971 -0.5088 0.0556
C 0.7825 -1.1037 1.3432
C 0.1186 -0.5099 2.3838
C -0.5672 0.7110 2.1853
C -0.5682 1.3109 0.9492
C 0.1144 0.7182 -0.1440
C 0.1249 1.3139 -1.4281
H 0.7893 1.1779 -3.4462
H 1.9822 -0.9708 -3.1008
H 1.9886 -2.0429 -0.8849
H 1.3047 -2.0401 1.4902
H 0.1109 -0.9738 3.3598
H -1.0881 1.1740 3.0117
H -1.0856 2.2491 0.7951
H -0.4000 2.2488 -1.5740
Br -5.0112 -1.4923 0.0710
Br -3.1155 -0.3644 0.7134

14
C=O and OCCO, energy gained on contact 23.8 kJ/mol
C -2.6189 1.8124 -0.2469
O -2.1606 1.3864 -1.2809
H -2.2705 1.4417 0.7263
H -3.3991 2.5841 -0.2474
O -0.3884 -0.5202 -0.1312
C 0.9464 -0.5915 -0.6103
C 1.7691 -1.2030 0.4955
O 1.6963 -0.4229 1.6732
H -0.9045 0.0369 -0.7258
H 1.3262 0.4070 -0.8411
H 1.0099 -1.2123 -1.5085
H 2.8165 -1.2478 0.2034
H 1.4165 -2.2212 0.6840
H 0.7610 -0.2497 1.8097

17
O=CC/C=C/Br and CO, energy gained on contact 27.9 kJ/mol
O -1.8468 -1.1337 0.0377
C -1.5526 -0.4769 1.0101
C -0.1403 -0.2371 1.4812
C 0.2668 1.1522 1.0746
C 0.3861 2.1411 1.9536
Br 0.8627 3.8904 1.4521
H -2.3409 0.0258 1.5952
H 0.5195 -0.9712 1.0230
H -0.1168 -0.3342 2.5677
H 0.4394 1.3158 0.0188
H 0.2359 2.0268 3.0166
C 0.7162 -1.2630 -2.8595
O 0.5472 -0.8798 -1.5072
H 1.6810 -0.8831 -3.1838
H 0.7142 -2.3481 -2.9762
H -0.0572 -0.8377 -3.5016
H -0.3141 -1.1871 -1.2024